Geometry of C=C[C@@H](C#CC)N/C=C/C=O, C9H11NO, computed (gas phase, Å, at the energy minimum)

Rotational constants (GHz): 1.396, 0.596, 0.443

22
C9H11NO
H -2.226 -0.749 -1.918
C -1.140 1.236 1.905
C 1.660 -0.702 0.816
H -1.164 1.247 4.003
C -0.520 -0.044 -3.724
H -0.281 1.701 0.028
C -0.541 0.800 0.593
H -2.167 -0.497 0.352
H 3.740 -0.919 1.057
N -1.579 0.125 -0.174
H 2.994 -2.085 -0.034
H -1.402 -0.650 -4.009
C -0.679 0.895 3.104
H 2.780 -2.247 1.710
C -0.448 0.295 -2.317
H 0.400 0.870 -1.974
C -1.431 -0.142 -1.500
O 0.296 0.279 -4.565
H -2.014 1.869 1.807
H 0.194 0.266 3.208
C 2.857 -1.533 0.893
C 0.671 -0.016 0.738